# Conformers, calculated (isolated molecules, atoms numbered as in the SMILES, hydrogens last, machine-learned potential, ±0.4 kJ/mol)

## CS[C@H]1CCO[C@H](COC(C)(C)C)[C@H]1C

conformer: shape | energy above the lowest (kJ/mol)
1: C1-S2-C3-C4 73°; O6-C7-C8-O9 -74°; C7-C8-O9-C10 172°; C8-O9-C10-C11 60°; S2 on C3 axial; C8 on C7 equatorial; C15 on C14 equatorial | 0.0
2: C1-S2-C3-C4 75°; O6-C7-C8-O9 158°; C7-C8-O9-C10 -178°; C8-O9-C10-C11 -61°; S2 on C3 axial; C8 on C7 equatorial; C15 on C14 equatorial | 4.3
3: C1-S2-C3-C4 178°; O6-C7-C8-O9 166°; C7-C8-O9-C10 161°; C8-O9-C10-C11 -72°; S2 on C3 equatorial; C8 on C7 axial; C15 on C14 axial | 5.9
4: C1-S2-C3-C4 74°; O6-C7-C8-O9 161°; C7-C8-O9-C10 -106°; C8-O9-C10-C11 -67°; S2 on C3 axial; C8 on C7 equatorial; C15 on C14 equatorial | 6.0
5: C1-S2-C3-C4 77°; O6-C7-C8-O9 67°; C7-C8-O9-C10 -177°; C8-O9-C10-C11 61°; S2 on C3 axial; C8 on C7 equatorial; C15 on C14 equatorial | 6.8

## CS[C@H]1CCO[C@@H](COC(C)(C)C)[C@H]1C

1: C1-S2-C3-C4 177°; O6-C7-C8-O9 178°; C7-C8-O9-C10 -178°; C8-O9-C10-C11 65°; S2 on C3 equatorial; C8 on C7 equatorial; C15 on C14 axial | 0.0
2: C1-S2-C3-C4 179°; O6-C7-C8-O9 176°; C7-C8-O9-C10 173°; C8-O9-C10-C11 -68°; S2 on C3 equatorial; C8 on C7 equatorial; C15 on C14 axial | 0.1
3: C1-S2-C3-C4 73°; O6-C7-C8-O9 -180°; C7-C8-O9-C10 -176°; C8-O9-C10-C11 -56°; S2 on C3 equatorial; C8 on C7 equatorial; C15 on C14 axial | 2.0
4: C1-S2-C3-C4 74°; O6-C7-C8-O9 -76°; C7-C8-O9-C10 169°; C8-O9-C10-C11 57°; S2 on C3 equatorial; C8 on C7 equatorial; C15 on C14 axial | 6.8
5: C1-S2-C3-C4 72°; O6-C7-C8-O9 174°; C7-C8-O9-C10 111°; C8-O9-C10-C11 -57°; S2 on C3 equatorial; C8 on C7 equatorial; C15 on C14 axial | 7.1

## CS[C@H]1CCO[C@@H](COC(C)(C)C)[C@@H]1C

1: C1-S2-C3-C4 -74°; O6-C7-C8-O9 76°; C7-C8-O9-C10 -164°; C8-O9-C10-C11 68°; S2 on C3 equatorial; C8 on C7 equatorial; C15 on C14 equatorial | 0.0
2: C1-S2-C3-C4 67°; O6-C7-C8-O9 77°; C7-C8-O9-C10 -178°; C8-O9-C10-C11 178°; S2 on C3 equatorial; C8 on C7 equatorial; C15 on C14 equatorial | 2.1
3: C1-S2-C3-C4 63°; O6-C7-C8-O9 -150°; C7-C8-O9-C10 177°; C8-O9-C10-C11 59°; S2 on C3 equatorial; C8 on C7 equatorial; C15 on C14 equatorial | 5.3
4: C1-S2-C3-C4 -72°; O6-C7-C8-O9 -69°; C7-C8-O9-C10 164°; C8-O9-C10-C11 57°; S2 on C3 equatorial; C8 on C7 equatorial; C15 on C14 equatorial | 6.3
5: C1-S2-C3-C4 65°; O6-C7-C8-O9 -71°; C7-C8-O9-C10 169°; C8-O9-C10-C11 -67°; S2 on C3 equatorial; C8 on C7 equatorial; C15 on C14 equatorial | 6.8

## CS[C@H]1CCO[C@]1(NN)NC(=O)[C@@H]1CCC[C@H](C)C1

1: C1-S2-C3-C4 161°; O6-C7-N8-N9 57°; C7-N8-N9-H29 43°; O6-C7-N10-C11 179°; C7-N10-C11-O12 11°; C11 on C13 equatorial; C18 on C17 equatorial | 0.0
2: C1-S2-C3-C4 -46°; O6-C7-N8-N9 -49°; C7-N8-N9-H29 33°; O6-C7-N10-C11 -169°; C7-N10-C11-O12 14°; C11 on C13 equatorial; C18 on C17 equatorial | 0.7
3: C1-S2-C3-C4 -42°; O6-C7-N8-N9 43°; C7-N8-N9-H29 -82°; O6-C7-N10-C11 -59°; C7-N10-C11-O12 -10°; C11 on C13 equatorial; C18 on C17 equatorial | 3.6
4: C1-S2-C3-C4 -48°; O6-C7-N8-N9 -158°; C7-N8-N9-H29 165°; O6-C7-N10-C11 -67°; C7-N10-C11-O12 1°; C11 on C13 equatorial; C18 on C17 equatorial | 9.3
5: C1-S2-C3-C4 81°; O6-C7-N8-N9 -56°; C7-N8-N9-H29 89°; O6-C7-N10-C11 -64°; C7-N10-C11-O12 -3°; C11 on C13 equatorial; C18 on C17 equatorial | 12.5

## CS[C@H]1CCOO1

1: C1-S2-C3-C4 175° | 0.0
2: C1-S2-C3-C4 -54° | 2.6
3: C1-S2-C3-C4 -61° | 2.7
4: C1-S2-C3-C4 79° | 13.4

## CS[C@H]1CCSC1

1: C1-S2-C3-C4 176° | 0.0
2: C1-S2-C3-C4 70° | 1.4
3: C1-S2-C3-C4 -54° | 2.9
4: C1-S2-C3-C4 -87° | 9.6